# Reaction thermochemistry (calculated, gas phase, 298.15 K, ±0.02 to 0.05 eV)

reaction	reaction enthalpy (eV)	ΔG (eV)
COCC=CC(C)C + C -> CC=CCOC + CCC	0.176	0.097
COCC=CC(C)C + O -> COCCC(O)C(C)C	-0.542	-0.023
COCC=CC(C)C + Br -> COCC(Br)CC(C)C	-0.791	-0.313
COCC=CC(C)C + Br -> COCCC(Br)C(C)C	-0.832	-0.339
C#Cc1cc(C=C)no1 + O[N+](=O)[O-] -> C#Cc1onc(C=C)c1[N+](=O)[O-] + O	-0.898	-0.846
C#Cc1cc(C=C)no1 + O -> C#Cc1cc(CCO)no1	-0.383	0.116
C#Cc1cc(C=C)no1 + [H][H] -> C=Cc1cc(C=C)on1	-1.953	-1.567
C#Cc1cc(C=C)no1 + C=CC=C -> C#Cc1cc(C2CC=CCC2)no1	-1.665	-1.036
CC(C)c1cccc(C=CCCN)c1 + C -> CC=Cc1cccc(C(C)C)c1 + CCN	0.144	0.034
CC(C)c1cccc(C=CCCN)c1 + [H][H] -> CC(C)c1cccc(CCCCN)c1	-1.089	-0.691
CC(C)c1cccc(C=CCCN)c1 + C -> CCC + Cc1cccc(C=CCCN)c1	0.166	0.052
CC(C)c1cccc(C=CCCN)c1 + O -> CC(C)c1cccc(CC(O)CCN)c1	-0.481	0.052
c1nc(C2CC2)cnc1C1CC1 + ClCl -> ClC1(c2cnc(C3CC3)cn2)CC1 + Cl	-1.203	-1.185
c1nc(C2CC2)cnc1C1CC1 + ClCl -> Clc1nc(C2CC2)cnc1C1CC1 + Cl	-1.314	-1.309
c1nc(C2CC2)cnc1C1CC1 + [H][H] -> CCCc1cnc(C2CC2)cn1	-1.404	-1.100
c1nc(C2CC2)cnc1C1CC1 + [H][H] -> CC(C)c1cnc(C2CC2)cn1	-1.548	-1.230
COC(=O)c1ccc2nnoc2n1 + O[N+](=O)[O-] -> COC(=O)c1nc2onnc2cc1[N+](=O)[O-] + O	-0.871	-0.812
COC(=O)c1ccc2nnoc2n1 + ClCl -> COC(=O)c1nc2onnc2cc1Cl + Cl	-0.952	-0.939
COC(=O)c1ccc2nnoc2n1 + ClCl -> O=C(OCCl)c1ccc2nnoc2n1 + Cl	-1.189	-1.151
COC(=O)c1ccc2nnoc2n1 + C -> COC=O + Cc1ccc2nnoc2n1	0.175	0.054
CN(CN)COC(=O)c1n[nH]nc1P(C)CCNC(F)F + ClCl -> CP(CCNC(F)F)c1n[nH]nc1C(=O)OCN(CN)CCl + Cl	-1.330	-1.268
CN(CN)COC(=O)c1n[nH]nc1P(C)CCNC(F)F + C -> CCNC(F)F + CN(CN)COC(=O)c1n[nH]nc1P(C)C	0.048	-0.106
CN(CN)COC(=O)c1n[nH]nc1P(C)CCNC(F)F + O -> CN(CN)CO + CP(CCNC(F)F)c1n[nH]nc1C(=O)O	0.134	0.084
CN(CN)COC(=O)c1n[nH]nc1P(C)CCNC(F)F + ClCl -> CN(CN)COC(=O)c1n[nH]nc1P(C)C(Cl)CNC(F)F + Cl	-1.135	-1.096
CC(=O)CC1C=C1C(C)=O + O -> CC(=O)CC1C(O)C1C(C)=O	-1.658	-1.104
CC(=O)CC1C=C1C(C)=O + [H][H] -> CC(=O)CC1CC1C(C)=O	-2.492	-2.071
CC(=O)CC1C=C1C(C)=O + C -> CC(=O)CC1C=C1C + CC=O	0.292	0.186
CC(=O)CC1C=C1C(C)=O + O -> CC(=O)C1=CC1CC(C)(O)O	-0.277	0.259